# Computed tautomeric equilibria (isolated molecules, 298.15 K, ±1.2 to 3 kJ/mol)

tautomer A	tautomer B	ΔH (A to B) (kJ/mol)	ΔG (A to B) (kJ/mol)
NC(=O)c1nc2ccc(O)cc2[nH]1	N=C(O)c1nc2cc(O)ccc2[nH]1	52.0	54.2
NC(=O)c1nc2ccc(O)cc2[nH]1	NC(=O)c1nc2c([nH]1)=CC(=O)CC=2	91.2	88.2
NC(=O)c1nc2ccc(O)cc2[nH]1	NC(=O)c1nc2c([nH]1)CC(=O)C=C2	49.8	47.5
NC(=O)c1nc2ccc(O)cc2[nH]1	N=C(O)C1N=C2C=CC(=O)C=C2N1	179.0	179.5
CC(=O)OC1CCN(C=O)CC1	C=C(O)OC1CCN(C=O)CC1	111.7	114.4
CC(=O)c1cccc(S(=O)(=O)NCS(C)(=O)=O)c1	C=C(O)c1cccc(S(=O)(=O)NCS(C)(=O)=O)c1	48.3	50.3
NC=COCCCO	N=CCOCCCO	6.3	4.7
CC(=O)Oc1coc(CN)n1	C=C(O)Oc1coc(CN)n1	108.4	111.9
CC(=O)Nc1nc([N+](=O)[O-])cs1	CC(=O)N=c1[nH]c([N+](=O)[O-])cs1	39.7	41.2
CC(=O)Nc1nc([N+](=O)[O-])cs1	C=C(O)Nc1nc([N+](=O)[O-])cs1	102.6	104.7
CC(=O)Nc1nc([N+](=O)[O-])cs1	C=C(O)N=c1[nH]c([N+](=O)[O-])cs1	131.5	133.7
CC(=O)Nc1nc([N+](=O)[O-])cs1	CC(O)=Nc1nc([N+](=O)[O-])cs1	21.9	24.9
2-hydroxyfuran, Oc1ccco1	O=C1CC=CO1	-43.6	-42.4
CC(=O)NC1CCCC(CO)O1	C=C(O)NC1CCCC(CO)O1	104.6	107.7
CC(=O)NC1CCCC(CO)O1	CC(O)=NC1CCCC(CO)O1	46.6	50.7